# Conformers of CCOc1cc(C(=O)[C@@H]2CC[C@@H]3NCC[C@H]3C2)cnn1 (computed, gas phase, atoms numbered as in the SMILES, hydrogens last, machine-learned potential, ±0.1 kcal/mol)

| conformer | shape | relative energy (kcal/mol) |
| --- | --- | --- |
| 1 | C1-C2-O3-C4 -80°; C2-O3-C4-C5 179°; C5-C6-C7-O8 16°; C6-C7-C9-C10 -170°; C7 on C9 axial; N13 on C12 equatorial; C15 on C16 equatorial | 0.00 |
| 2 | C1-C2-O3-C4 80°; C2-O3-C4-C5 -179°; C5-C6-C7-O8 18°; C6-C7-C9-C10 -171°; C7 on C9 axial; N13 on C12 equatorial; C15 on C16 equatorial | 0.00 |
| 3 | C1-C2-O3-C4 80°; C2-O3-C4-C5 -179°; C5-C6-C7-O8 22°; C6-C7-C9-C10 -175°; C7 on C9 axial; N13 on C12 equatorial; C15 on C16 equatorial | 0.22 |
| 4 | C1-C2-O3-C4 81°; C2-O3-C4-C5 -180°; C5-C6-C7-O8 -20°; C6-C7-C9-C10 -61°; C7 on C9 axial; N13 on C12 equatorial; C15 on C16 equatorial | 0.35 |
| 5 | C1-C2-O3-C4 -80°; C2-O3-C4-C5 179°; C5-C6-C7-O8 161°; C6-C7-C9-C10 -63°; C7 on C9 axial; N13 on C12 equatorial; C15 on C16 equatorial | 0.60 |